(BeS)2 clusters by shape (machine-learned potential, ±0.4 kcal/mol), calculated:

shape,neighbours per atom,length × width × height (Å),energy above the lowest (kcal/mol)
chain,1.5,3.8 × 1.9 × 0.0,65.7
flat ring,2.0,2.9 × 1.7 × 0.0,0.0

Lowest (Å):
atom,x,y,z
Be,-0.016,0.339,0.313
S,-0.034,-0.143,2.165
S,0.019,2.189,-0.175
Be,0.001,1.707,1.677